# Bond dissociation enthalpies (computed, gas phase, 298.15 K, ±0.02 eV)

## C=CC1CC(C=O)CO1

bond: radicals formed; bond dissociation enthalpy (eV)
C-H: C=C[C]1CC(C=O)CO1 + [H]; 3.446
C-C: C=CC1C[CH]CO1 + [CH]=O; 3.521
C-H: C=CC1C[C](C=O)CO1 + [H]; 3.800
C-H: C=CC1CC([C]=O)CO1 + [H]; 3.887
C-H: C=CC1CC(C=O)[CH]O1 + [H]; 4.030
C-C: [CH]=C + O=CC1C[CH]OC1; 4.181
C-H: C=CC1[CH]C(C=O)CO1 + [H]; 4.287
C-H: C=[C]C1CC(C=O)CO1 + [H]; 4.724
C-H: [CH]=CC1CC(C=O)CO1 + [H]; 4.830

## C=CC1CC(CN)CO1

C-H: C=C[C]1CC(CN)CO1 + [H]; 3.378
C-C: C=CC1C[CH]CO1 + [CH2]N; 3.493
C-N: [CH2]C1COC(C=C)C1 + [NH2]; 3.705
C-H: C=CC1CC([CH]N)CO1 + [H]; 3.994
C-H: C=CC1CC(CN)[CH]O1 + [H]; 4.073
C-C: [CH]=C + NCC1C[CH]OC1; 4.156
C-H: C=CC1C[C](CN)CO1 + [H]; 4.206
C-H: C=CC1[CH]C(CN)CO1 + [H]; 4.287
N-H: C=CC1CC(C[NH])CO1 + [H]; 4.334
C-H: C=[C]C1CC(CN)CO1 + [H]; 4.714
C-H: [CH]=CC1CC(CN)CO1 + [H]; 4.844

## C=CC1CC(CO)CO1

C-H: C=C[C]1CC(CO)CO1 + [H]; 3.418
C-C: C=CC1C[CH]CO1 + [CH2]O; 3.707
C-H: C=CC1CC(CO)[CH]O1 + [H]; 4.069
C-H: C=CC1CC([CH]O)CO1 + [H]; 4.082
C-O: [CH2]C1COC(C=C)C1 + [OH]; 4.105
C-C: [CH]=C + OCC1C[CH]OC1; 4.176
C-H: C=CC1C[C](CO)CO1 + [H]; 4.253
C-H: C=CC1[CH]C(CO)CO1 + [H]; 4.306
O-H: C=CC1CC(C[O])CO1 + [H]; 4.591
C-H: C=[C]C1CC(CO)CO1 + [H]; 4.713
C-H: [CH]=CC1CC(CO)CO1 + [H]; 4.850

## C=CC1CC(Cc2ccccc2)CO1

C-C: C=CC1C[CH]CO1 + [CH2]c1ccccc1; 3.295
C-H: C=C[C]1CC(Cc2ccccc2)CO1 + [H]; 3.365
C-H: C=CC1CC([CH]c2ccccc2)CO1 + [H]; 3.819
C-H: C=CC1CC(Cc2ccccc2)[CH]O1 + [H]; 4.052
C-C: [CH]=C + [CH]1CC(Cc2ccccc2)CO1; 4.153
C-H: C=CC1C[C](Cc2ccccc2)CO1 + [H]; 4.197
C-H: C=CC1[CH]C(Cc2ccccc2)CO1 + [H]; 4.289
C-C: [CH2]C1COC(C=C)C1 + [c]1ccccc1; 4.459
C-H: C=[C]C1CC(Cc2ccccc2)CO1 + [H]; 4.714
C-H: [CH]=CC1CC(Cc2ccccc2)CO1 + [H]; 4.837
C-H: C=CC1CC(Cc2c[c]ccc2)CO1 + [H]; 4.878
C-H: C=CC1CC(Cc2[c]cccc2)CO1 + [H]; 4.880
C-H: C=CC1CC(Cc2cc[c]cc2)CO1 + [H]; 4.897